# Calculated bond lengths and angles (gas phase, atoms numbered as in the SMILES, hydrogens last)

## C1CC[C@@H]2NCC[C@@H]3CCCC[C@]32NC1

| bond | length (Å) |
| --- | --- |
| C1-C2 | 1.540 |
| C2-C3 | 1.530 |
| C3-C4 | 1.530 |
| C4-N5 | 1.459 |
| N5-C6 | 1.459 |
| C6-C7 | 1.524 |
| C7-C8 | 1.522 |
| C8-C9 | 1.526 |
| C9-C10 | 1.524 |
| C10-C11 | 1.524 |
| C11-C12 | 1.526 |
| C12-C13 | 1.541 |
| C13-N14 | 1.466 |
| N14-C15 | 1.463 |
| C15-C1 | 1.523 |
| C13-C4 | 1.550 |
| C13-C8 | 1.548 |

| angle | value (degrees) |
| --- | --- |
| C2-C1-C15 | 116.0 |
| C1-C2-C3 | 116.9 |
| C2-C3-C4 | 116.7 |
| C3-C4-N5 | 109.3 |
| C3-C4-C13 | 115.4 |
| N5-C4-C13 | 113.5 |
| C4-N5-C6 | 112.3 |
| N5-C6-C7 | 113.3 |
| C6-C7-C8 | 110.1 |
| C7-C8-C9 | 112.8 |
| C7-C8-C13 | 111.7 |
| C9-C8-C13 | 112.5 |
| C8-C9-C10 | 111.2 |
| C9-C10-C11 | 111.0 |

## C1CC[C@@H]2NCC[C@H]3CCCC[C@@]32NC1

| bond | length (Å) |
| --- | --- |
| C1-C2 | 1.530 |
| C2-C3 | 1.539 |
| C3-C4 | 1.520 |
| C4-N5 | 1.459 |
| N5-C6 | 1.468 |
| C6-C7 | 1.540 |
| C7-C8 | 1.519 |
| C8-C9 | 1.522 |
| C9-C10 | 1.529 |
| C10-C11 | 1.529 |
| C11-C12 | 1.530 |
| C12-C13 | 1.537 |
| C13-N14 | 1.471 |
| N14-C15 | 1.461 |
| C15-C1 | 1.526 |
| C13-C4 | 1.554 |
| C13-C8 | 1.547 |

| angle | value (degrees) |
| --- | --- |
| C2-C1-C15 | 114.8 |
| C1-C2-C3 | 116.2 |
| C2-C3-C4 | 115.3 |
| C3-C4-N5 | 110.0 |
| C3-C4-C13 | 116.0 |
| N5-C4-C13 | 108.8 |
| C4-N5-C6 | 110.2 |
| N5-C6-C7 | 109.5 |
| C6-C7-C8 | 108.4 |
| C7-C8-C9 | 116.8 |
| C7-C8-C13 | 110.0 |
| C9-C8-C13 | 112.0 |
| C8-C9-C10 | 109.2 |
| C9-C10-C11 | 112.6 |

## CN(CCN)C(=O)Cc1ccc([N+](=O)[O-])cc1

| bond | length (Å) |
| --- | --- |
| C1-N2 | 1.453 |
| N2-C3 | 1.451 |
| C3-C4 | 1.532 |
| C4-N5 | 1.452 |
| N2-C6 | 1.359 |
| C6=O7 | 1.224 |
| C6-C8 | 1.523 |
| C8-C9 | 1.508 |
| C9:C10 | 1.398 |
| C10:C11 | 1.387 |
| C11:C12 | 1.388 |
| C12-N13 | 1.468 |
| N13=O14 | 1.222 |
| N13-O15 | 1.222 |
| C12:C16 | 1.385 |
| C16:C17 | 1.390 |
| C17:C9 | 1.394 |

| angle | value (degrees) |
| --- | --- |
| C1-N2-C3 | 116.5 |
| C1-N2-C6 | 117.3 |
| C3-N2-C6 | 125.5 |
| N2-C3-C4 | 112.6 |
| C3-C4-N5 | 116.0 |
| N2-C6-O7 | 121.8 |
| N2-C6-C8 | 118.8 |
| O7-C6-C8 | 119.4 |
| C6-C8-C9 | 111.6 |
| C8-C9-C10 | 119.9 |
| C8-C9-C17 | 120.9 |
| C10-C9-C17 | 119.2 |
| C9-C10-C11 | 120.7 |
| C10-C11-C12 | 118.6 |

## CO/C(CC=O)=N/Cc1ccc(C(F)(F)F)cc1

| bond | length (Å) |
| --- | --- |
| C1-O2 | 1.428 |
| O2-C3 | 1.348 |
| C3-C4 | 1.510 |
| C4-C5 | 1.510 |
| C5=O6 | 1.206 |
| C3=N7 | 1.265 |
| N7-C8 | 1.454 |
| C8-C9 | 1.509 |
| C9:C10 | 1.396 |
| C10:C11 | 1.386 |
| C11:C12 | 1.392 |
| C12-C13 | 1.498 |
| C13-F14 | 1.338 |
| C13-F15 | 1.338 |
| C13-F16 | 1.343 |
| C12:C17 | 1.388 |
| C17:C18 | 1.391 |
| C18:C9 | 1.391 |

| angle | value (degrees) |
| --- | --- |
| C1-O2-C3 | 115.4 |
| O2-C3-C4 | 110.4 |
| O2-C3-N7 | 121.0 |
| C4-C3-N7 | 128.6 |
| C3-C4-C5 | 110.3 |
| C4-C5-O6 | 123.6 |
| C3-N7-C8 | 119.7 |
| N7-C8-C9 | 110.4 |
| C8-C9-C10 | 120.3 |
| C8-C9-C18 | 120.5 |
| C10-C9-C18 | 119.2 |
| C9-C10-C11 | 120.5 |
| C10-C11-C12 | 119.7 |
| C11-C12-C13 | 119.8 |

## CO/C(CC=O)=N\Cc1ccc(C(F)(F)F)cc1

| bond | length (Å) |
| --- | --- |
| C1-O2 | 1.429 |
| O2-C3 | 1.355 |
| C3-C4 | 1.505 |
| C4-C5 | 1.514 |
| C5=O6 | 1.206 |
| C3=N7 | 1.268 |
| N7-C8 | 1.463 |
| C8-C9 | 1.508 |
| C9:C10 | 1.395 |
| C10:C11 | 1.388 |
| C11:C12 | 1.391 |
| C12-C13 | 1.498 |
| C13-F14 | 1.342 |
| C13-F15 | 1.337 |
| C13-F16 | 1.339 |
| C12:C17 | 1.390 |
| C17:C18 | 1.389 |
| C18:C9 | 1.393 |

| angle | value (degrees) |
| --- | --- |
| C1-O2-C3 | 119.6 |
| O2-C3-C4 | 119.1 |
| O2-C3-N7 | 121.5 |
| C4-C3-N7 | 119.3 |
| C3-C4-C5 | 109.4 |
| C4-C5-O6 | 123.9 |
| C3-N7-C8 | 117.2 |
| N7-C8-C9 | 110.7 |
| C8-C9-C10 | 119.9 |
| C8-C9-C18 | 121.0 |
| C10-C9-C18 | 119.0 |
| C9-C10-C11 | 120.7 |
| C10-C11-C12 | 119.6 |
| C11-C12-C13 | 120.5 |

## C/N=C(/CC(C)=O)CC(F)F

| bond | length (Å) |
| --- | --- |
| C1-N2 | 1.457 |
| N2=C3 | 1.273 |
| C3-C4 | 1.513 |
| C4-C5 | 1.521 |
| C5-C6 | 1.501 |
| C5=O7 | 1.213 |
| C3-C8 | 1.514 |
| C8-C9 | 1.506 |
| C9-F10 | 1.359 |
| C9-F11 | 1.365 |

| angle | value (degrees) |
| --- | --- |
| C1-N2-C3 | 118.8 |
| N2-C3-C4 | 116.8 |
| N2-C3-C8 | 124.3 |
| C4-C3-C8 | 118.7 |
| C3-C4-C5 | 108.1 |
| C4-C5-C6 | 116.3 |
| C4-C5-O7 | 120.9 |
| C6-C5-O7 | 122.8 |
| C3-C8-C9 | 115.3 |
| C8-C9-F10 | 108.8 |
| C8-C9-F11 | 109.6 |
| F10-C9-F11 | 106.8 |